# Bond strengths, calculated (isolated molecules, 298.15 K, ±3 kJ/mol)

## C=CC(OCC=Cc1ccc(N)cc1)C1CCC1

bond  radicals formed                                       bond dissociation enthalpy (kJ/mol)
C-O   C=CC([O])C1CCC1 + [CH2]C=Cc1ccc(N)cc1                 280
C-O   C=C[CH]C1CCC1 + Nc1ccc(C=CC[O])cc1                    306
C-C   C=C[CH]OCC=Cc1ccc(N)cc1 + [CH]1CCC1                   307
C-H   C=CC(O[CH]C=Cc1ccc(N)cc1)C1CCC1 + hydrogen atom, [H]  320
C-H   C=C[C](OCC=Cc1ccc(N)cc1)C1CCC1 + hydrogen atom, [H]   350
N-H   C=CC(OCC=Cc1ccc([NH])cc1)C1CCC1 + hydrogen atom, [H]  372
C-C   vinyl radical, [CH]=C + Nc1ccc(C=CCO[CH]C2CCC2)cc1    404
C-C   [CH2]OC(C=C)C1CCC1 + [CH]=Cc1ccc(N)cc1                409
C-H   C=CC(OCC=Cc1ccc(N)cc1)C1C[CH]C1 + hydrogen atom, [H]  416
C-H   C=CC(OCC=Cc1ccc(N)cc1)[C]1CCC1 + hydrogen atom, [H]   417
C-H   C=CC(OCC=Cc1ccc(N)cc1)C1[CH]CC1 + hydrogen atom, [H]  420
C-H   C=CC(OCC=[C]c1ccc(N)cc1)C1CCC1 + hydrogen atom, [H]   430
C-N   C=CC(OCC=Cc1cc[c]cc1)C1CCC1 + amino radical, [NH2]    437
C-H   C=CC(OC[C]=Cc1ccc(N)cc1)C1CCC1 + hydrogen atom, [H]   457
C-H   C=[C]C(OCC=Cc1ccc(N)cc1)C1CCC1 + hydrogen atom, [H]   457
C-H   [CH]=CC(OCC=Cc1ccc(N)cc1)C1CCC1 + hydrogen atom, [H]  465
C-H   C=CC(OCC=Cc1[c]cc(N)cc1)C1CCC1 + hydrogen atom, [H]   472
C-H   C=CC(OCC=Cc1c[c]c(N)cc1)C1CCC1 + hydrogen atom, [H]   474
C-C   [CH]=CCOC(C=C)C1CCC1 + Nc1cc[c]cc1                    496

## C=CC(OCC=Cc1ccccc1)B(O)O

bond  radicals formed                                   bond dissociation enthalpy (kJ/mol)
C-O   C=CC([O])B(O)O + [CH2]C=Cc1ccccc1                 265
C-O   C=C[CH]B(O)O + [O]CC=Cc1ccccc1                    287
C-H   C=CC(O[CH]C=Cc1ccccc1)B(O)O + hydrogen atom, [H]  326
C-H   C=C[C](OCC=Cc1ccccc1)B(O)O + hydrogen atom, [H]   335
C-B   C=C[CH]OCC=Cc1ccccc1 + O[B]O                      355
C-C   vinyl radical, [CH]=C + OB(O)[CH]OCC=Cc1ccccc1    371
C-C   [CH2]OC(C=C)B(O)O + [CH]=Cc1ccccc1                409
C-H   C=CC(OCC=[C]c1ccccc1)B(O)O + hydrogen atom, [H]   436
C-H   C=[C]C(OCC=Cc1ccccc1)B(O)O + hydrogen atom, [H]   453
C-H   C=CC(OC[C]=Cc1ccccc1)B(O)O + hydrogen atom, [H]   459
C-H   [CH]=CC(OCC=Cc1ccccc1)B(O)O + hydrogen atom, [H]  466
C-H   C=CC(OCC=Cc1[c]cccc1)B(O)O + hydrogen atom, [H]   469
C-H   C=CC(OCC=Cc1c[c]ccc1)B(O)O + hydrogen atom, [H]   472
C-H   C=CC(OCC=Cc1cc[c]cc1)B(O)O + hydrogen atom, [H]   473
O-H   C=CC(OCC=Cc1ccccc1)B([O])O + hydrogen atom, [H]   485
C-C   [CH]=CCOC(C=C)B(O)O + phenyl radical, [c]1ccccc1  490
B-O   C=CC([B]O)OCC=Cc1ccccc1 + hydroxyl radical, [OH]  632

## C=CC(OCC=Cc1cccs1)C(N)=O

bond  radicals formed                                   bond dissociation enthalpy (kJ/mol)
C-O   C=CC([O])C(N)=O + [CH2]C=Cc1cccs1                 272
C-O   C=C[CH]C(N)=O + [O]CC=Cc1cccs1                    290
C-C   C=C[CH]OCC=Cc1cccs1 + N[C]=O                      291
C-H   C=CC(O[CH]C=Cc1cccs1)C(N)=O + hydrogen atom, [H]  317
C-H   C=C[C](OCC=Cc1cccs1)C(N)=O + hydrogen atom, [H]   334
C-C   vinyl radical, [CH]=C + NC(=O)[CH]OCC=Cc1cccs1    378
C-C   [CH2]OC(C=C)C(N)=O + [CH]=Cc1cccs1                416
C-N   C=CC([C]=O)OCC=Cc1cccs1 + amino radical, [NH2]    420
C-H   C=CC(OCC=[C]c1cccs1)C(N)=O + hydrogen atom, [H]   429
C-H   C=CC(OC[C]=Cc1cccs1)C(N)=O + hydrogen atom, [H]   461
C-H   C=[C]C(OCC=Cc1cccs1)C(N)=O + hydrogen atom, [H]   462
C-H   [CH]=CC(OCC=Cc1cccs1)C(N)=O + hydrogen atom, [H]  468
N-H   C=CC(OCC=Cc1cccs1)C([NH])=O + hydrogen atom, [H]  482
C-H   C=CC(OCC=Cc1c[c]cs1)C(N)=O + hydrogen atom, [H]   484
C-H   C=CC(OCC=Cc1[c]ccs1)C(N)=O + hydrogen atom, [H]   484
C-H   C=CC(OCC=Cc1cc[c]s1)C(N)=O + hydrogen atom, [H]   492
C-C   [CH]=CCOC(C=C)C(N)=O + [c]1cccs1                  517

## C=CC(OCC=Cc1cccs1)c1ccccc1

bond  radicals formed                                     bond dissociation enthalpy (kJ/mol)
C-O   C=C[CH]c1ccccc1 + [O]CC=Cc1cccs1                    271
C-O   C=CC([O])c1ccccc1 + [CH2]C=Cc1cccs1                 279
C-H   C=CC(O[CH]C=Cc1cccs1)c1ccccc1 + hydrogen atom, [H]  319
C-H   C=C[C](OCC=Cc1cccs1)c1ccccc1 + hydrogen atom, [H]   323
C-C   C=C[CH]OCC=Cc1cccs1 + phenyl radical, [c]1ccccc1    353
C-C   vinyl radical, [CH]=C + [CH](OCC=Cc1cccs1)c1ccccc1  358
C-C   [CH2]OC(C=C)c1ccccc1 + [CH]=Cc1cccs1                414
C-H   C=CC(OCC=[C]c1cccs1)c1ccccc1 + hydrogen atom, [H]   424
C-H   C=[C]C(OCC=Cc1cccs1)c1ccccc1 + hydrogen atom, [H]   457
C-H   C=CC(OC[C]=Cc1cccs1)c1ccccc1 + hydrogen atom, [H]   460
C-H   [CH]=CC(OCC=Cc1cccs1)c1ccccc1 + hydrogen atom, [H]  467
C-H   C=CC(OCC=Cc1cccs1)c1[c]cccc1 + hydrogen atom, [H]   471
C-H   C=CC(OCC=Cc1cccs1)c1c[c]ccc1 + hydrogen atom, [H]   471
C-H   C=CC(OCC=Cc1cccs1)c1cc[c]cc1 + hydrogen atom, [H]   472
C-H   C=CC(OCC=Cc1[c]ccs1)c1ccccc1 + hydrogen atom, [H]   480
C-H   C=CC(OCC=Cc1c[c]cs1)c1ccccc1 + hydrogen atom, [H]   483
C-H   C=CC(OCC=Cc1cc[c]s1)c1ccccc1 + hydrogen atom, [H]   491
C-C   [CH]=CCOC(C=C)c1ccccc1 + [c]1cccs1                  516

## C=CC(S)OCC=CC

bond  radicals formed                          bond dissociation enthalpy (kJ/mol)
C-S   C=C[CH]OCC=CC + sulfanyl radical, [SH]   241
C-O   C=CC([O])S + [CH2]C=CC                   289
C-O   C=C[CH]S + CC=CC[O]                      292
C-H   C=C[C](S)OCC=CC + hydrogen atom, [H]     342
C-H   C=CC(S)O[CH]C=CC + hydrogen atom, [H]    343
C-H   [CH2]C=CCOC(S)C=C + hydrogen atom, [H]   365
S-H   C=CC([S])OCC=CC + hydrogen atom, [H]     368
C-C   vinyl radical, [CH]=C + CC=CCO[CH]S      399
C-C   [CH2]OC(S)C=C + [CH]=CC                  413
C-C   [CH]=CCOC(S)C=C + methyl radical, [CH3]  428
C-H   C=CC(S)OCC=[C]C + hydrogen atom, [H]     454
C-H   C=CC(S)OC[C]=CC + hydrogen atom, [H]     458
C-H   C=[C]C(S)OCC=CC + hydrogen atom, [H]     459
C-H   [CH]=CC(S)OCC=CC + hydrogen atom, [H]    469

## C=CC(S)OCC=CCC

bond  radicals formed                            bond dissociation enthalpy (kJ/mol)
C-S   C=C[CH]OCC=CCC + sulfanyl radical, [SH]    243
C-O   C=CC([O])S + [CH2]C=CCC                    290
C-O   C=C[CH]S + CCC=CC[O]                       293
C-C   [CH2]C=CCOC(S)C=C + methyl radical, [CH3]  314
C-H   C=C[C](S)OCC=CCC + hydrogen atom, [H]      341
C-H   C=CC(S)O[CH]C=CCC + hydrogen atom, [H]     344
C-H   C=CC(S)OCC=C[CH]C + hydrogen atom, [H]     354
S-H   C=CC([S])OCC=CCC + hydrogen atom, [H]      368
C-C   vinyl radical, [CH]=C + CCC=CCO[CH]S       400
C-C   [CH2]OC(S)C=C + [CH]=CCC                   414
C-C   [CH]=CCOC(S)C=C + ethyl radical, [CH2]C    423
C-H   [CH2]CC=CCOC(S)C=C + hydrogen atom, [H]    427
C-H   C=CC(S)OCC=[C]CC + hydrogen atom, [H]      454
C-H   C=CC(S)OC[C]=CCC + hydrogen atom, [H]      457
C-H   C=[C]C(S)OCC=CCC + hydrogen atom, [H]      463
C-H   [CH]=CC(S)OCC=CCC + hydrogen atom, [H]     468